Computed positions (nm) and forces (kJ/mol/nm, ±9), a distorted molecule. Atoms in the order of the SMILES, hydrogens last

**N/C=C\C=C/CCl**

Energy above the relaxed shape: 569.4 kJ/mol

atom x y z Fx Fy Fz
N1 -0.0974 0.0559 -0.1555 4366 1734 3162
C2 -0.0742 -0.0848 -0.1397 -6097 6986 -6104
C3 -0.0131 -0.1469 -0.0545 8757 2028 6790
C4 0.1210 -0.0938 0.0267 -5991 3301 738
C5 0.1174 0.0139 0.1150 -12762 -3795 -10478
C6 -0.0193 0.0860 0.1307 15812 5326 11066
Cl7 0.0122 0.2795 0.0975 -473 -1952 160
H8 -0.0114 0.1151 -0.1050 -2951 -1739 -1859
H9 -0.1245 0.1079 -0.2378 92 -1050 -312
H10 -0.1512 -0.1295 -0.1951 -672 -1247 -830
H11 -0.0141 -0.2425 -0.0591 -284 -5999 37
H12 0.2038 -0.1491 0.0287 2954 -2396 -351
H13 0.1864 0.0244 0.1679 10024 2499 7997
H14 -0.0345 0.0880 0.2547 197 163 -3109
H15 -0.0957 0.0660 0.0975 -12970 -3859 -6909